**Reaction enthalpies from bond strengths (calculated, gas phase, 298.15 K, bond dissociation enthalpies in kcal/mol, from a machine-learned potential, ±0.5 kcal/mol)**

COCc1ccncn1 + O → OCc1ccncn1 + CO: ΔH 4.3 kcal/mol
  broken: C-O in COCc1ccncn1 75.5, O-H in O 118.6
  formed: C-O in OCc1ccncn1 85.1, O-H in CO 104.7